**Conformers (calculated, isolated molecules, atoms numbered as in the SMILES, hydrogens last, machine-learned potential, ±0.1 kcal/mol)**

N[C@@H]1CCCN([C@H](Oc2cnc[nH]2)B(O)O)C1:

| conformer | shape | relative energy (kcal/mol) |
| --- | --- | --- |
| 1 | H18-N1-C2-C3 64°; C5-N6-C7-O8 171°; N6-C7-O8-C9 -63°; C7-O8-C9-C10 39°; N6-C7-B14-O15 67°; N1 on C2 equatorial; C7 on N6 equatorial | 0.00 |
| 2 | H18-N1-C2-C3 173°; C5-N6-C7-O8 67°; N6-C7-O8-C9 148°; C7-O8-C9-C10 10°; N6-C7-B14-O15 152°; N1 on C2 axial; C7 on N6 equatorial | 1.16 |
| 3 | H18-N1-C2-C3 71°; C5-N6-C7-O8 -150°; N6-C7-O8-C9 64°; C7-O8-C9-C10 2°; N6-C7-B14-O15 108°; N1 on C2 axial; C7 on N6 equatorial | 4.20 |
| 4 | H18-N1-C2-C3 -174°; C5-N6-C7-O8 -59°; N6-C7-O8-C9 -76°; C7-O8-C9-C10 -129°; N6-C7-B14-O15 26°; N1 on C2 axial; C7 on N6 equatorial; hydrogen bond N13-H···N6 2.27 Å | 4.87 |
| 5 | H18-N1-C2-C3 -46°; C5-N6-C7-O8 -155°; N6-C7-O8-C9 176°; C7-O8-C9-C10 -16°; N6-C7-B14-O15 -88°; N1 on C2 axial; C7 on N6 equatorial | 5.91 |

C[C@@]1(F)C[C@@H]1Nc1cc2snnc2cc1COc1ccccc1:

| conformer | shape | relative energy (kcal/mol) |
| --- | --- | --- |
| 1 | C4-C5-N6-C7 72°; C5-N6-C7-C8 10°; C14-C15-C16-O17 -131°; C15-C16-O17-C18 65°; C16-O17-C18-C19 16° | 0.00 |
| 2 | C4-C5-N6-C7 87°; C5-N6-C7-C8 -8°; C14-C15-C16-O17 121°; C15-C16-O17-C18 179°; C16-O17-C18-C19 0° | 1.24 |
| 3 | C4-C5-N6-C7 -154°; C5-N6-C7-C8 10°; C14-C15-C16-O17 -121°; C15-C16-O17-C18 -178°; C16-O17-C18-C19 178° | 1.36 |
| 4 | C4-C5-N6-C7 -146°; C5-N6-C7-C8 -7°; C14-C15-C16-O17 121°; C15-C16-O17-C18 175°; C16-O17-C18-C19 4° | 1.76 |

C#CC[C@@H]1COC(=O)[C@@H]1[Si](C)(C)C:

| conformer | shape | relative energy (kcal/mol) |
| --- | --- | --- |
| 1 | C2-C3-C4-C5 -66°; C7-C9-Si10-C11 -49° | 0.00 |
| 2 | C2-C3-C4-C5 51°; C7-C9-Si10-C11 69° | 1.55 |
| 3 | C2-C3-C4-C5 -164°; C7-C9-Si10-C11 178° | 2.06 |